Reaction enthalpies from bond strengths (computed, isolated molecules, 298.15 K, bond dissociation enthalpies in kJ/mol, from a machine-learned potential, ±2 kJ/mol)

O=C1OC(Br)CC1Cc1ccccc1 + Br → O=C1OC(Br)CC1Br + Cc1ccccc1
Broken: C-C in O=C1OC(Br)CC1Cc1ccccc1 312, Br-H in Br 365
Formed: C-Br in O=C1OC(Br)CC1Br 256, C-H in Cc1ccccc1 375
ΔH = 677 - 631 = 46 kJ/mol

COC(=O)Cc1ccccc1 + OO → COC(=O)O + OCc1ccccc1
Broken: C-C in COC(=O)Cc1ccccc1 338, O-O in OO 210
Formed: C-O in COC(=O)O 468, C-O in OCc1ccccc1 340
ΔH = 548 - 808 = -260 kJ/mol